Computed bond dissociation enthalpies of CC(=O)OC(C)=Cc1ccc(F)cc1 (gas phase, 298.15 K, ±0.6 kcal/mol)

bond  radicals formed                     bond dissociation enthalpy (kcal/mol)
C-C   [CH3] + CC(=Cc1ccc(F)cc1)O[C]=O     94.1
C-O   C[C]=O + CC([O])=Cc1ccc(F)cc1       64.1
C-O   CC([O])=O + C[C]=Cc1ccc(F)cc1       96.8
C-C   CC(=O)O[C]=Cc1ccc(F)cc1 + [CH3]     103.4
C-C   [CH]=C(C)OC(C)=O + Fc1cc[c]cc1      119.7
C-F   CC(=O)OC(C)=Cc1cc[c]cc1 + [F]       126.7
C-H   [CH2]C(=O)OC(C)=Cc1ccc(F)cc1 + [H]  98.6
C-H   [CH2]C(=Cc1ccc(F)cc1)OC(C)=O + [H]  85.9
C-H   CC(=O)OC(C)=[C]c1ccc(F)cc1 + [H]    105.6
C-H   CC(=O)OC(C)=Cc1[c]cc(F)cc1 + [H]    111.7
C-H   CC(=O)OC(C)=Cc1c[c]c(F)cc1 + [H]    114.9